**Electron affinities of radicals, computed (isolated molecules, 298.15 K, from a machine-learned potential, ±1.9 kJ/mol)**

radical: anion | electron affinity (kJ/mol)
NC(=O)C1C[N]NC1: NC(=O)C1C[N-]NC1 | 44.0
NC(=O)[C]1CNCN1: NC(=O)[C-]1CNCN1 | 98.7
NC(=O)C1C[N]CN1: NC(=O)C1C[N-]CN1 | 119.6
NC(=O)[C]1OCCC1S: NC(=O)[C-]1OCCC1S | 125.3
NC(=O)[C]1CCCS1: NC(=O)[C-]1CCCS1 | 126.4
NC(=O)C1CNC[N]1: NC(=O)C1CNC[N-]1 | 145.1
NC(=O)[C]1CNNC1: NC(=O)[C-]1CNNC1 | 151.0
NC(=O)[CH]C1CCCS1: NC(=O)[CH-]C1CCCS1 | 169.3
NC(=O)[C]1CNOC1: NC(=O)[C-]1CNOC1 | 173.2
NC(=O)C1OCCC1[S]: NC(=O)C1OCCC1[S-] | 263.7
[NH]C(=O)C1CCCS1: [NH-]C(=O)C1CCCS1 | 285.1
[NH]C(=O)CC1CCCS1: [NH-]C(=O)CC1CCCS1 | 292.4
[NH]C(=O)C1CNNC1: [NH-]C(=O)C1CNNC1 | 303.4
[NH]C(=O)C1CNOC1: [NH-]C(=O)C1CNOC1 | 303.8
[NH]C(=O)C1CNCN1: [NH-]C(=O)C1CNCN1 | 307.9
[NH]C(=O)C1OCCC1S: [NH-]C(=O)C1OCCC1S | 311.8